# Calculated geometry and vibrations (gas phase, Å, at the energy minimum)

## OB(O)[C@@H]1CC[C@@H]1OCc1ncnc2cnncc12, C11H13BN4O3

32
OB(O)[C@@H]1CC[C@@H]1OCc1ncnc2cnncc12 C11H13BN4O3
C -1.606 -1.346 0.468
B 2.785 0.783 -0.893
O 3.897 1.569 -0.951
H 0.045 -0.201 -2.941
H -1.575 -1.460 5.024
N -2.162 -2.535 0.395
N -0.827 0.275 4.254
O 0.082 -0.418 -0.900
C -1.346 -0.917 4.116
C 1.465 2.026 -2.804
C -1.305 -0.763 1.727
H 2.467 0.014 -2.910
C -1.313 -0.636 -0.820
C -1.625 -1.512 2.857
C 1.924 0.659 -2.216
O 2.497 0.137 0.268
H 1.370 1.992 -3.887
C 0.434 0.320 -2.061
H -0.803 2.140 -2.625
C -0.736 0.518 1.956
C 0.099 1.821 -2.108
H 1.660 -0.333 0.192
H -0.451 1.152 1.127
H 4.372 1.566 -0.117
H -2.874 -4.152 1.468
C -2.422 -3.175 1.567
H 2.042 2.901 -2.521
H -1.845 0.323 -0.849
N -0.515 1.014 3.147
N -2.188 -2.745 2.783
H 0.114 2.239 -1.100
H -1.660 -1.258 -1.647

Harmonic vibrations (cm^-1): 21, 26, 40, 50, 92, 108, 111, 162, 167, 215, 246, 249, 275, 336, 413, 422, 438, 444, 452, 522, 534, 548, 559, 605, 625, 637, 694, 704, 720, 756, 772, 801, 838, 850, 916, 918, 922, 939, 947, 964, 970, 989, 1008, 1025, 1033, 1047, 1085, 1104, 1106, 1117, 1149, 1164, 1192, 1225, 1235, 1258, 1264, 1272, 1275, 1298, 1304, 1310, 1347, 1361, 1374, 1406, 1422, 1437, 1446, 1464, 1472, 1487, 1513, 1518, 1588, 1630, 1642, 2997, 3019, 3054, 3059, 3076, 3081, 3123, 3145, 3190, 3194, 3199, 3776, 3853
Zero-point energy: 654 kJ/mol
Entropy at 298.15 K (vibrations below 60 cm^-1 counted as 60): 540.9 J/(mol K)
Rotational constants (GHz): 0.675, 0.235, 0.199

## Cc1ccc(C/C=C/c2ccco2)cc1, C14H14O

29
Cc1ccc(C/C=C/c2ccco2)cc1 C14H14O
C 2.005 -0.594 0.672
C -4.297 2.268 1.203
H -3.952 4.468 1.034
H 1.147 -2.606 -2.495
C 0.167 2.107 -0.105
H 2.241 -0.032 1.567
H -0.796 0.267 0.231
H -3.480 0.174 1.024
H -5.323 2.154 1.505
H 2.269 2.017 0.180
C 1.391 -2.047 -1.600
H 0.052 3.185 -0.100
H 1.768 1.968 -1.490
C 1.523 1.587 -0.495
C -0.882 1.347 0.228
C -3.337 1.238 0.953
H 1.036 -0.147 -2.529
C -2.180 1.863 0.596
H 1.164 -4.675 -1.142
C -3.652 3.438 0.980
H 1.636 -4.630 0.558
C 1.638 0.089 -0.486
C 1.760 -2.732 -0.443
H 2.862 -4.558 -0.701
H 2.352 -2.492 1.604
C 1.857 -4.231 -0.430
O -2.363 3.215 0.610
C 1.330 -0.658 -1.621
C 2.065 -1.983 0.693

Harmonic vibrations (cm^-1): 25, 38, 39, 39, 100, 120, 153, 174, 286, 300, 332, 376, 404, 413, 448, 478, 591, 605, 651, 665, 718, 743, 744, 787, 797, 827, 827, 854, 864, 876, 899, 946, 953, 963, 983, 994, 1005, 1012, 1030, 1042, 1065, 1105, 1128, 1187, 1200, 1202, 1222, 1232, 1246, 1288, 1297, 1326, 1331, 1348, 1373, 1418, 1426, 1443, 1482, 1497, 1502, 1533, 1557, 1608, 1624, 1666, 1714, 3020, 3038, 3054, 3104, 3126, 3162, 3164, 3165, 3178, 3180, 3183, 3258, 3269, 3292
Zero-point energy: 630 kJ/mol
Entropy at 298.15 K (vibrations below 60 cm^-1 counted as 60): 493.1 J/(mol K)
Rotational constants (GHz): 1.370, 0.258, 0.235